# Bond dissociation enthalpy by substituent, computed (gas phase, 298.15 K, ±2 kJ/mol)

substituent  molecule                         product                                  bond dissociation enthalpy (kJ/mol)
ethynyl      C#CC(N)C(=O)OCc1ccccc1           C#C[CH]C(=O)OCc1ccccc1 + [NH2]           295
cyano        N#CC(N)C(=O)OCc1ccccc1           N#C[CH]C(=O)OCc1ccccc1 + [NH2]           314
hydroxy      NC(O)C(=O)OCc1ccccc1             [NH2] + O=C([CH]O)OCc1ccccc1             317
carboxy      NC(C(=O)O)C(=O)OCc1ccccc1        [NH2] + O=C(O)[CH]C(=O)OCc1ccccc1        333
nitro        NC(C(=O)OCc1ccccc1)[N+](=O)[O-]  [NH2] + O=C([CH][N+](=O)[O-])OCc1ccccc1  379